Calculated proton affinities (gas phase, 298.15 K, ±0.5 kcal/mol):

O=CNC(=S)NCCO

ion formed	atom	proton affinity (kcal/mol)
O=CNC(=[SH+])NCCO	S	213.1
OCCNC(=S)NC=[OH+]	O	203.4

CCOC1CCC(B(O)O)C1

ion formed	atom	proton affinity (kcal/mol)
CC[OH+]C1CCC(B(O)O)C1	O	201.4
CCOC1CCC(B(O)[OH2+])C1	O	194.9